Distorted molecules: computed positions (Å) and forces (eV/Å, ±0.009); atoms in the order of the SMILES, hydrogens last

**O=C(Br)CCF**

Energy above the relaxed shape: 0.16 eV

atom x y z Fx Fy Fz
O1 -0.05 -0.70 -1.91 0.00 0.00 0.02
C2 0.71 -0.26 -1.12 0.04 0.11 0.00
Br3 2.60 -0.02 -1.58 -0.01 -0.02 0.00
C4 0.41 0.17 0.28 0.64 2.26 0.20
C5 -1.06 0.01 0.60 0.01 0.12 0.03
F6 -1.27 0.43 1.90 -0.01 -0.02 -0.01
H7 1.02 -0.41 0.96 0.04 0.09 0.03
H8 0.74 1.32 0.41 -0.74 -2.53 -0.28
H9 -1.69 0.61 -0.06 0.00 -0.02 0.01
H10 -1.37 -1.04 0.53 0.02 -0.01 0.00

**OC/C=C\c1cccc(B(O)O)c1**

Energy above the relaxed shape: 2.23 eV

atom x y z Fx Fy Fz
O1 0.13 1.94 2.25 0.63 1.55 0.08
C2 -0.99 1.11 2.35 -0.37 -1.37 0.22
C3 -2.11 1.43 1.40 4.73 -3.45 -1.62
C4 -2.12 0.91 0.17 -1.45 -0.90 -2.00
C5 -1.19 0.04 -0.54 2.84 -2.26 -0.57
C6 -1.62 -1.12 -1.42 7.35 2.47 1.66
C7 -0.57 -1.98 -2.02 -2.54 4.11 3.68
C8 0.76 -1.78 -1.66 0.48 -1.25 -2.06
C9 1.19 -0.72 -0.88 0.10 2.26 1.71
B10 2.78 -0.46 -0.55 -2.61 0.62 0.49
O11 3.72 -0.97 -1.33 2.03 0.72 1.17
O12 3.14 0.36 0.47 2.11 -1.06 -1.55
C13 0.24 0.24 -0.30 -2.84 -7.38 -5.37
H14 -0.11 2.89 2.41 0.09 -1.22 -0.16
H15 -1.40 1.12 3.36 0.07 0.01 0.27
H16 -0.60 0.06 2.17 -0.51 1.30 0.13
H17 -2.82 2.02 1.64 -4.18 3.38 1.76
H18 -3.00 1.01 -0.48 -0.17 0.66 0.57
H19 -2.61 -1.26 -1.46 -3.75 -0.90 -0.71
H20 -0.99 -2.76 -2.53 -0.25 -2.23 -1.66
H21 1.50 -2.47 -2.18 -0.85 0.94 1.05
H22 3.39 -1.47 -2.03 -0.79 -1.23 -1.76
H23 2.45 0.66 0.99 -1.83 0.77 1.34
H24 0.58 0.93 0.27 1.74 4.47 3.35

**O=[N+]([O-])N1C=CCC1**

Energy above the relaxed shape: 0.98 eV

atom x y z Fx Fy Fz
O1 -2.02 0.67 1.78 0.43 -0.19 1.43
N2 -1.92 0.59 0.57 8.92 -4.73 9.25
O3 -2.62 0.96 -0.16 -10.54 5.65 -10.90
N4 -0.83 -0.10 0.09 1.09 -0.77 0.25
C5 -0.37 0.16 -1.22 0.01 0.05 0.17
C6 0.93 -0.08 -1.31 0.04 0.02 -0.03
C7 1.47 -0.55 0.02 -0.01 0.00 -0.01
C8 0.33 -0.22 0.99 0.01 -0.01 -0.10
H9 -1.09 0.45 -1.97 0.01 0.00 -0.06
H10 1.51 -0.02 -2.22 0.00 -0.01 -0.01
H11 1.66 -1.62 -0.01 0.00 0.00 0.00
H12 2.40 -0.06 0.30 0.02 0.00 0.00
H13 0.15 -0.97 1.75 0.01 0.00 0.01
H14 0.49 0.74 1.49 0.01 0.00 0.01